**Conformers (calculated, isolated molecules, atoms numbered as in the SMILES, hydrogens last, ±0.4 kJ/mol)**

CS(=O)(=O)[C@@H]1CCN1:

conformer	shape	energy above the lowest (kJ/mol)
1	C1-S2-C5-C6 57°	0.00
2	C1-S2-C5-C6 175°	1.00
3	C1-S2-C5-C6 155°	4.19
4	C1-S2-C5-C6 -79°	10.67

CS[C@@H]1CCN1:

conformer	shape	energy above the lowest (kJ/mol)
1	C1-S2-C3-C4 54°	0.00
2	C1-S2-C3-C4 173°	3.61
3	C1-S2-C3-C4 49°	6.71
4	C1-S2-C3-C4 164°	12.90

Cl[C@@H]1CCN1:

conformer	shape	energy above the lowest (kJ/mol)
1	differs in other angles	0.00
2	differs in other angles	5.97

Clc1ccc([C@@H]2CCN2)cc1:

conformer	shape	energy above the lowest (kJ/mol)
1	C4-C5-C6-C7 -99°	0.00
2	C4-C5-C6-C7 46°	9.70
3	C4-C5-C6-C7 153°	13.87

FC(F)(F)O[C@@H]1CCN1:

conformer	shape	energy above the lowest (kJ/mol)
1	F1-C2-O5-C6 55°; C2-O5-C6-C7 -93°	0.00
2	F1-C2-O5-C6 55°; C2-O5-C6-C7 -99°	0.17
3	F1-C2-O5-C6 -49°; C2-O5-C6-C7 76°	6.07
4	F1-C2-O5-C6 -58°; C2-O5-C6-C7 59°	12.19

F[C@@H]1CCN1:

conformer	shape	energy above the lowest (kJ/mol)
1	differs in other angles	0.00
2	differs in other angles	0.20